## Conformers (computed, gas phase, atoms numbered as in the SMILES, hydrogens last, machine-learned potential, ±0.1 kcal/mol)

### CN(C)[C@H](CO)OP(=O)(O)O

| conformer | shape | ΔE (kcal/mol) |
| --- | --- | --- |
| 1 | C1-N2-C4-C5 -168°; N2-C4-C5-O6 -178°; C4-C5-O6-H21 -50°; N2-C4-O7-P8 -156°; C4-O7-P8-O9 21°; hydrogen bond O10-H···O6 2.05 Å | 0.00 |
| 2 | C1-N2-C4-C5 56°; N2-C4-C5-O6 158°; C4-C5-O6-H21 73°; N2-C4-O7-P8 -160°; C4-O7-P8-O9 -65°; hydrogen bond O6-H···O9 1.89 Å | 1.24 |
| 3 | C1-N2-C4-C5 66°; N2-C4-C5-O6 55°; C4-C5-O6-H21 -38°; N2-C4-O7-P8 -119°; C4-O7-P8-O9 55°; hydrogen bond O6-H···N2 2.27 Å | 1.81 |
| 4 | C1-N2-C4-C5 -167°; N2-C4-C5-O6 54°; C4-C5-O6-H21 -38°; N2-C4-O7-P8 -139°; C4-O7-P8-O9 -56°; hydrogen bond O6-H···N2 2.27 Å | 2.15 |
| 5 | C1-N2-C4-C5 -172°; N2-C4-C5-O6 -77°; C4-C5-O6-H21 -81°; N2-C4-O7-P8 175°; C4-O7-P8-O9 -64°; hydrogen bond O6-H···O9 1.93 Å | 3.17 |

### CN(C)[C@H](O)COP(=O)(O)O

| conformer | shape | ΔE (kcal/mol) |
| --- | --- | --- |
| 1 | C1-N2-C4-O5 -176°; N2-C4-O5-H19 -88°; N2-C4-C6-O7 37°; C4-C6-O7-P8 51°; C6-O7-P8-O9 34°; hydrogen bond O5-H···O9 1.84 Å; hydrogen bond O10-H···N2 1.70 Å | 0.00 |
| 2 | C1-N2-C4-O5 54°; N2-C4-O5-H19 79°; N2-C4-C6-O7 -65°; C4-C6-O7-P8 89°; C6-O7-P8-O9 40°; hydrogen bond O11-H···N2 1.77 Å | 2.64 |
| 3 | C1-N2-C4-O5 -163°; N2-C4-O5-H19 -86°; N2-C4-C6-O7 76°; C4-C6-O7-P8 -99°; C6-O7-P8-O9 -173°; hydrogen bond O11-H···N2 1.61 Å | 3.24 |
| 4 | C1-N2-C4-O5 -60°; N2-C4-O5-H19 -52°; N2-C4-C6-O7 78°; C4-C6-O7-P8 63°; C6-O7-P8-O9 -93°; hydrogen bond O5-H···O9 2.02 Å; hydrogen bond O11-H···O5 2.14 Å | 6.34 |

### COc1ccc([C@H](CO)OP(=O)(O)O)cc1

| conformer | shape | ΔE (kcal/mol) |
| --- | --- | --- |
| 1 | C1-O2-C3-C4 0°; C5-C6-C7-C8 -97°; C6-C7-C8-O9 -175°; C7-C8-O9-H25 -49°; C6-C7-O10-P11 -164°; hydrogen bond O9-H···O12 2.30 Å; hydrogen bond O14-H···O9 2.02 Å | 0.00 |
| 2 | C1-O2-C3-C4 1°; C5-C6-C7-C8 -99°; C6-C7-C8-O9 -175°; C7-C8-O9-H25 -48°; C6-C7-O10-P11 -163°; hydrogen bond O9-H···O12 2.26 Å; hydrogen bond O14-H···O9 2.04 Å | 0.70 |
| 3 | C1-O2-C3-C4 0°; C5-C6-C7-C8 82°; C6-C7-C8-O9 178°; C7-C8-O9-H25 -174°; C6-C7-O10-P11 -139°; hydrogen bond O13-H···O9 1.86 Å | 2.28 |
| 4 | C1-O2-C3-C4 -1°; C5-C6-C7-C8 -112°; C6-C7-C8-O9 -68°; C7-C8-O9-H25 -82°; C6-C7-O10-P11 168°; hydrogen bond O9-H···O12 1.97 Å | 3.42 |
| 5 | C1-O2-C3-C4 -180°; C5-C6-C7-C8 -92°; C6-C7-C8-O9 178°; C7-C8-O9-H25 93°; C6-C7-O10-P11 -160°; hydrogen bond O14-H···O9 1.92 Å | 3.74 |

### CP(C)[C@H](CO)OP(=O)(O)O

| conformer | shape | ΔE (kcal/mol) |
| --- | --- | --- |
| 1 | C1-P2-C4-C5 76°; P2-C4-C5-O6 -179°; C4-C5-O6-H21 -50°; P2-C4-O7-P8 -159°; C4-O7-P8-O9 24°; hydrogen bond O10-H···O6 2.02 Å | 0.00 |
| 2 | C1-P2-C4-C5 77°; P2-C4-C5-O6 176°; C4-C5-O6-H21 93°; P2-C4-O7-P8 -155°; C4-O7-P8-O9 135°; hydrogen bond O10-H···O6 1.92 Å | 3.25 |
| 3 | C1-P2-C4-C5 71°; P2-C4-C5-O6 157°; C4-C5-O6-H21 60°; P2-C4-O7-P8 -154°; C4-O7-P8-O9 -62°; hydrogen bond O6-H···O9 1.90 Å | 3.84 |
| 4 | C1-P2-C4-C5 178°; P2-C4-C5-O6 -68°; C4-C5-O6-H21 51°; P2-C4-O7-P8 170°; C4-O7-P8-O9 36°; hydrogen bond O10-H···O6 1.83 Å | 3.87 |
| 5 | C1-P2-C4-C5 73°; P2-C4-C5-O6 169°; C4-C5-O6-H21 54°; P2-C4-O7-P8 -121°; C4-O7-P8-O9 37° | 4.53 |

### CS(=O)(=O)[C@H](CO)OP(=O)(O)O

| conformer | shape | ΔE (kcal/mol) |
| --- | --- | --- |
| 1 | C1-S2-C5-C6 -126°; S2-C5-C6-O7 68°; C5-C6-O7-H19 -76°; S2-C5-O8-P9 -71°; C5-O8-P9-O10 -13°; hydrogen bond O7-H···O3 2.08 Å; hydrogen bond O11-H···O4 1.91 Å | 0.00 |
| 2 | C1-S2-C5-C6 167°; S2-C5-C6-O7 -76°; C5-C6-O7-H19 57°; S2-C5-O8-P9 171°; C5-O8-P9-O10 38°; hydrogen bond O7-H···O4 2.00 Å; hydrogen bond O12-H···O7 1.77 Å | 0.43 |
| 3 | C1-S2-C5-C6 68°; S2-C5-C6-O7 70°; C5-C6-O7-H19 -56°; S2-C5-O8-P9 -94°; C5-O8-P9-O10 -35°; hydrogen bond O7-H···O4 2.07 Å; hydrogen bond O12-H···O3 1.88 Å | 1.27 |
| 4 | C1-S2-C5-C6 75°; S2-C5-C6-O7 -69°; C5-C6-O7-H19 -63°; S2-C5-O8-P9 -61°; C5-O8-P9-O10 105°; hydrogen bond O12-H···O3 1.83 Å | 1.91 |
| 5 | C1-S2-C5-C6 155°; S2-C5-C6-O7 -71°; C5-C6-O7-H19 59°; S2-C5-O8-P9 71°; C5-O8-P9-O10 -57°; hydrogen bond O7-H···O4 1.92 Å; hydrogen bond O12-H···O7 1.78 Å | 2.92 |

### C[Si](C)(C)[C@H](CO)OP(=O)(O)O

| conformer | shape | ΔE (kcal/mol) |
| --- | --- | --- |
| 1 | C1-Si2-C5-C6 -59°; Si2-C5-C6-O7 -176°; C5-C6-O7-H25 -46°; Si2-C5-O8-P9 -160°; C5-O8-P9-O10 25°; hydrogen bond O7-H···O10 2.29 Å; hydrogen bond O11-H···O7 2.00 Å | 0.00 |
| 2 | C1-Si2-C5-C6 57°; Si2-C5-C6-O7 163°; C5-C6-O7-H25 61°; Si2-C5-O8-P9 -154°; C5-O8-P9-O10 -64°; hydrogen bond O7-H···O10 1.91 Å | 1.03 |
| 3 | C1-Si2-C5-C6 34°; Si2-C5-C6-O7 -72°; C5-C6-O7-H25 54°; Si2-C5-O8-P9 63°; C5-O8-P9-O10 -38°; hydrogen bond O12-H···O7 1.89 Å | 1.22 |
| 4 | C1-Si2-C5-C6 -61°; Si2-C5-C6-O7 173°; C5-C6-O7-H25 93°; Si2-C5-O8-P9 178°; C5-O8-P9-O10 -80°; hydrogen bond O7-H···O10 1.98 Å; hydrogen bond O12-H···O7 2.12 Å | 1.30 |
| 5 | C1-Si2-C5-C6 -65°; Si2-C5-C6-O7 175°; C5-C6-O7-H25 158°; Si2-C5-O8-P9 -129°; C5-O8-P9-O10 179°; hydrogen bond O11-H···O7 1.75 Å | 1.70 |